**Calculated electron affinities of radicals (gas phase, 298.15 K, machine-learned potential, ±2 kJ/mol)**

radical: anion; electron affinity (kJ/mol)
[NH]CCOC(=O)CBr: [NH-]CCOC(=O)CBr; 115.2
[NH]CCOC(=O)CC=O: [NH-]CCOC(=O)CC=O; 119.3
[NH]CCOC(=O)CCN: [NH-]CCOC(=O)CCN; 130.8
[NH]CCC(=O)OCCN: [NH-]CCC(=O)OCCN; 131.9
NC[CH]C(=O)OCCN: NC[CH-]C(=O)OCCN; 181.3
NCCOC(=O)[CH]Br: NCCOC(=O)[CH-]Br; 213.4
NCCOC(=O)[CH]C=O: NCCOC(=O)[CH-]C=O; 289.8